Enthalpies of isomers, calculated (gas phase, 298.15 K, ±0.2 kcal/mol)

C11H12O

| isomer | ΔH relative to the lowest isomer listed (kcal/mol) |
| --- | --- |
| C#CC[C@@H]1CC[C@H](CC#C)C1=O | 0.6 |
| C#CC[C@@H]1CC[C@@H](CC#C)C1=O | 0.0 |

C11H19BrN2S2

| isomer | ΔH relative to the lowest isomer listed (kcal/mol) |
| --- | --- |
| C=C[C@@]12CSCC[C@@H]1[C@@H](S)CC[C@]2(Br)NN | 5.4 |
| C=C[C@@]12CSCC[C@@H]1[C@H](S)CC[C@@]2(Br)NN | 4.7 |
| C=C[C@@]12CSCC[C@@H]1[C@H](S)CC[C@]2(Br)NN | 1.8 |
| C=C[C@@]12CSCC[C@H]1[C@@H](S)CC[C@]2(Br)NN | 0.0 |